Calculated positions (Å), relaxed molecules. Atoms in the order of the SMILES, hydrogens last

Positions:
Cl1 0.015 4.840 0.228
C2 0.680 3.272 0.262
C3 0.218 2.104 0.813
C4 1.225 1.160 0.503
C5 1.252 -0.296 0.835
C6 0.095 -1.047 0.219
C7 -0.063 -1.068 -1.168
C8 -1.125 -1.750 -1.747
C9 -2.048 -2.419 -0.946
C10 -1.900 -2.400 0.434
C11 -0.832 -1.717 1.012
N12 2.219 1.712 -0.187
N13 1.868 3.007 -0.320
H14 -0.705 1.954 1.342
H15 2.198 -0.697 0.471
H16 1.233 -0.429 1.917
H17 0.649 -0.543 -1.791
H18 -1.235 -1.760 -2.822
H19 -2.875 -2.948 -1.398
H20 -2.611 -2.915 1.063
H21 -0.718 -1.706 2.088
H22 2.461 3.647 -0.813

Bonds of each atom but hydrogen, with their lengths:
Cl1: C2 1.704
C2: Cl1 1.704, C3 1.372, N13 1.349
C3: C2 1.372, C4 1.415, H14 1.074
C4: C3 1.415, C5 1.494, N12 1.330
C5: C4 1.494, C6 1.511, H15 1.090, H16 1.090
C6: C5 1.511, C7 1.396, C11 1.392
C7: C6 1.396, C8 1.389, H17 1.082
C8: C7 1.389, C9 1.393, H18 1.081
C9: C8 1.393, C10 1.388, H19 1.081
C10: C9 1.388, C11 1.393, H20 1.080
C11: C6 1.392, C10 1.393, H21 1.082
N12: C4 1.330, N13 1.348
N13: C2 1.349, N12 1.348, H22 1.002

Aromatic bonds: C2:C3, C2:N13, C3:C4, C4:N12, C6:C7, C6:C11, C7:C8, C8:C9, C9:C10, C10:C11, N12:N13

SMILES: Clc1cc(Cc2ccccc2)n[nH]1

---

Positions:
C1 -1.431 -2.560 -0.073
C2 0.043 -2.794 -0.087
O3 0.525 -3.831 0.340
C4 1.055 -1.767 -0.543
O5 2.309 -2.167 -0.281
C6 0.867 -0.540 -1.069
C7 -0.383 0.079 -1.543
O8 -1.293 -0.529 -2.068
C9 -0.453 1.591 -1.373
C10 -0.156 1.998 0.022
C11 0.786 2.787 0.595
C12 0.553 2.737 2.008
C13 -0.509 1.915 2.182
O14 -0.957 1.453 0.983
H15 -1.665 -1.570 0.317
H16 -1.822 -2.602 -1.085
H17 -1.884 -3.330 0.542
H18 2.215 -3.056 0.107
H19 1.758 0.070 -1.158
H20 -1.445 1.909 -1.688
H21 0.285 2.053 -2.031
H22 1.551 3.337 0.076
H23 1.102 3.241 2.783
H24 -1.047 1.577 3.047

Bonds of each atom but hydrogen, with their lengths:
C1: C2 1.493, H15 1.089, H16 1.086, H17 1.085
C2: C1 1.493, O3 1.221, C4 1.512
O3: C2 1.221
C4: C2 1.512, O5 1.342, C6 1.348
O5: C4 1.342, H18 0.975
C6: C4 1.348, C7 1.473, H19 1.083
C7: C6 1.473, O8 1.214, C9 1.523
O8: C7 1.214
C9: C7 1.523, C10 1.483, H20 1.088, H21 1.091
C10: C9 1.483, C11 1.356, O14 1.365
C11: C10 1.356, C12 1.433, H22 1.076
C12: C11 1.433, C13 1.354, H23 1.075
C13: C12 1.354, O14 1.361, H24 1.073
O14: C10 1.365, C13 1.361

Double bonds: C2=O3, C4=C6, C7=O8
Aromatic bonds: C10:C11, C10:O14, C11:C12, C12:C13, C13:O14

SMILES: CC(=O)/C(O)=C\C(=O)Cc1ccco1

---

Positions:
O1 3.868 -1.586 1.807
C2 2.745 -1.500 1.406
N3 1.571 -1.067 1.966
C4 0.707 -1.444 0.847
C5 -0.124 -0.348 0.247
C6 0.291 0.982 0.306
C7 -0.462 1.982 -0.294
C8 -1.627 1.626 -0.953
N9 -2.432 2.680 -1.587
O10 -2.031 3.830 -1.492
O11 -3.451 2.339 -2.168
C12 -2.066 0.314 -1.031
C13 -1.303 -0.673 -0.421
C14 2.015 -1.816 0.087
Br15 2.167 -3.632 -0.499
H16 1.350 -0.831 2.920
H17 0.098 -2.325 1.047
H18 1.201 1.237 0.832
H19 -0.163 3.017 -0.257
H20 -2.982 0.086 -1.551
H21 -1.630 -1.703 -0.464
H22 2.261 -1.165 -0.746

Bonds of each atom but hydrogen, with their lengths:
O1: C2 1.196
C2: O1 1.196, N3 1.371, C14 1.540
N3: C2 1.371, C4 1.463, H16 1.007
C4: N3 1.463, C5 1.501, C14 1.558, H17 1.090
C5: C4 1.501, C6 1.394, C13 1.394
C6: C5 1.394, C7 1.388, H18 1.082
C7: C6 1.388, C8 1.385, H19 1.078
C8: C7 1.385, N9 1.470, C12 1.386
N9: C8 1.470, O10 1.222, O11 1.222
O10: N9 1.222
O11: N9 1.222
C12: C8 1.386, C13 1.389, H20 1.078
C13: C5 1.394, C12 1.389, H21 1.082
C14: C2 1.540, C4 1.558, Br15 1.914, H22 1.085
Br15: C14 1.914

Double bonds: O1=C2, N9=O10
Aromatic bonds: C5:C6, C5:C13, C6:C7, C7:C8, C8:C12, C12:C13

SMILES: O=C1N[C@@H](c2ccc([N+](=O)[O-])cc2)[C@@H]1Br

---

Positions:
C1 -2.781 2.257 -0.318
C2 -1.663 1.624 0.474
O3 -1.328 2.024 1.571
N4 -1.044 0.579 -0.156
C5 0.076 -0.104 0.301
C6 0.809 0.045 1.412
C7 1.900 -0.994 1.461
C8 1.945 -1.523 0.018
C9 0.542 -1.262 -0.547
N10 0.421 -0.958 -1.970
H11 -3.286 1.542 -0.966
H12 -2.370 3.055 -0.935
H13 -3.493 2.692 0.376
H14 -1.312 0.346 -1.100
H15 0.611 0.766 2.187
H16 1.646 -1.791 2.164
H17 2.857 -0.584 1.781
H18 2.243 -2.569 -0.057
H19 2.654 -0.928 -0.562
H20 -0.115 -2.117 -0.360
H21 1.148 -0.309 -2.247
H22 0.540 -1.794 -2.527

Bonds of each atom but hydrogen, with their lengths:
C1: C2 1.509, H11 1.089, H12 1.089, H13 1.085
C2: C1 1.509, O3 1.215, N4 1.368
O3: C2 1.215
N4: C2 1.368, C5 1.389, H14 1.009
C5: N4 1.389, C6 1.339, C9 1.509
C6: C5 1.339, C7 1.507, H15 1.077
C7: C6 1.507, C8 1.538, H16 1.093, H17 1.089
C8: C7 1.538, C9 1.535, H18 1.090, H19 1.092
C9: C5 1.509, C8 1.535, N10 1.460, H20 1.094
N10: C9 1.460, H21 1.013, H22 1.012

Double bonds: C2=O3, C5=C6

SMILES: CC(=O)NC1=CCC[C@@H]1N

---

Positions:
N1 -2.117 -0.745 -1.242
N2 -1.047 -0.642 -0.878
C3 0.184 -0.484 -0.482
C4 0.491 0.617 0.446
Cl5 0.260 0.175 2.196
H6 0.846 -1.309 -0.681
H7 1.531 0.910 0.362
H8 -0.147 1.477 0.278

Bonds of each atom but hydrogen, with their lengths:
N1: N2 1.135
N2: N1 1.135, C3 1.303
C3: N2 1.303, C4 1.472, H6 1.076
C4: C3 1.472, Cl5 1.820, H7 1.084, H8 1.084
Cl5: C4 1.820

Double bonds: N1=N2, N2=C3

SMILES: [N-]=[N+]=CCCl

---

Positions:
C1 -0.710 -0.439 2.660
C2 -1.167 -0.018 1.627
C3 -1.696 0.493 0.362
N4 -0.800 1.465 -0.276
C5 0.280 1.027 -0.796
C6 0.775 -0.348 -0.828
C7 1.920 -0.614 -1.460
Cl8 2.597 -2.187 -1.549
H9 -0.314 -0.804 3.573
H10 -1.905 -0.347 -0.306
H11 -2.642 0.998 0.552
H12 0.917 1.769 -1.274
H13 0.234 -1.140 -0.329
H14 2.507 0.144 -1.958

Bonds of each atom but hydrogen, with their lengths:
C1: C2 1.205, H9 1.060
C2: C1 1.205, C3 1.463
C3: C2 1.463, N4 1.468, H10 1.093, H11 1.089
N4: C3 1.468, C5 1.276
C5: N4 1.276, C6 1.462, H12 1.088
C6: C5 1.462, C7 1.335, H13 1.081
C7: C6 1.335, Cl8 1.715, H14 1.080
Cl8: C7 1.715

Double bonds: N4=C5, C6=C7
Triple bond: C1#C2

SMILES: C#CC/N=C\C=C\Cl

---

Positions:
O1 1.466 0.986 1.252
C2 0.868 0.275 0.482
C3 -0.137 -0.798 0.861
C4 -0.953 -0.396 2.081
O5 -0.166 -0.314 3.247
C6 -0.925 -1.033 -0.424
C7 0.098 -0.802 -1.547
C8 0.990 0.343 -1.050
C9 0.535 1.692 -1.558
F10 1.302 2.682 -1.116
F11 -0.727 1.958 -1.180
F12 0.557 1.735 -2.896
H13 0.446 -1.691 1.114
H14 -1.718 -1.146 2.272
H15 -1.460 0.554 1.875
H16 0.539 0.317 3.063
H17 -1.365 -2.027 -0.467
H18 -1.733 -0.304 -0.498
H19 -0.365 -0.583 -2.505
H20 0.711 -1.694 -1.674
H21 2.035 0.245 -1.337

Bonds of each atom but hydrogen, with their lengths:
O1: C2 1.207
C2: O1 1.207, C3 1.518, C8 1.538
C3: C2 1.518, C4 1.522, C6 1.526, H13 1.096
C4: C3 1.522, O5 1.409, H14 1.088, H15 1.096
O5: C4 1.409, H16 0.964
C6: C3 1.526, C7 1.537, H17 1.088, H18 1.091
C7: C6 1.537, C8 1.534, H19 1.086, H20 1.090
C8: C2 1.538, C7 1.534, C9 1.512, H21 1.088
C9: C8 1.512, F10 1.328, F11 1.344, F12 1.339
F10: C9 1.328
F11: C9 1.344
F12: C9 1.339

Double bond: O1=C2

SMILES: O=C1[C@@H](CO)CC[C@H]1C(F)(F)F

---

Positions:
C1 0.281 -1.005 2.880
O2 -0.428 -1.046 1.645
C3 -0.129 -0.162 0.664
C4 0.969 0.837 0.905
C5 1.167 1.834 -0.233
C6 2.088 1.325 -1.332
O7 1.741 0.043 -1.812
N8 -0.783 -0.192 -0.422
C9 -1.826 -1.185 -0.534
C10 -2.533 -1.004 -1.851
F11 -3.489 -1.932 -1.995
F12 -1.700 -1.126 -2.887
F13 -3.121 0.191 -1.948
H14 1.352 -1.126 2.728
H15 -0.096 -1.842 3.457
H16 0.085 -0.079 3.417
H17 1.898 0.293 1.091
H18 0.732 1.369 1.829
H19 0.196 2.099 -0.650
H20 1.608 2.747 0.171
H21 2.105 2.054 -2.147
H22 3.106 1.240 -0.947
H23 0.779 -0.028 -1.782
H24 -2.571 -1.098 0.259
H25 -1.429 -2.202 -0.510

Bonds of each atom but hydrogen, with their lengths:
C1: O2 1.425, H14 1.088, H15 1.084, H16 1.088
O2: C1 1.425, C3 1.354
C3: O2 1.354, C4 1.504, N8 1.268
C4: C3 1.504, C5 1.526, H17 1.093, H18 1.092
C5: C4 1.526, C6 1.522, H19 1.089, H20 1.091
C6: C5 1.522, O7 1.412, H21 1.094, H22 1.092
O7: C6 1.412, H23 0.965
N8: C3 1.268, C9 1.444
C9: N8 1.444, C10 1.506, H24 1.092, H25 1.092
C10: C9 1.506, F11 1.340, F12 1.335, F13 1.335
F11: C10 1.340
F12: C10 1.335
F13: C10 1.335

Double bond: C3=N8

SMILES: CO/C(CCCO)=N\CC(F)(F)F